Deprotonation enthalpies, computed (isolated molecules, 298.15 K, machine-learned potential, ±0.5 kcal/mol)

C#CN1CCC(OC(C)=O)CC1

ion formed                 atom  deprotonation enthalpy (kcal/mol)
C#CN1CCC(OC([CH2-])=O)CC1  C     366.1
[C-]#CN1CCC(OC(C)=O)CC1    C     378.2

C#CN1CCC(OC)CC1

ion formed          atom  deprotonation enthalpy (kcal/mol)
[C-]#CN1CCC(OC)CC1  C     380.3

C#CN1CCC(S(C)(=O)=O)CC1

ion formed                    atom  deprotonation enthalpy (kcal/mol)
C#CN1CCC(S([CH2-])(=O)=O)CC1  C     360.7
C#CN1CC[C-](S(C)(=O)=O)CC1    C     362.1
[C-]#CN1CCC(S(C)(=O)=O)CC1    C     374.4

C#CN1CCC(S)CC1

ion formed         atom  deprotonation enthalpy (kcal/mol)
C#CN1CCC([S-])CC1  S     346.7
[C-]#CN1CCC(S)CC1  C     377.8

C#CN1CCC([N+](=O)[O-])CC1

ion formed                    atom  deprotonation enthalpy (kcal/mol)
C#CN1CC[C-]([N+](=O)[O-])CC1  C     350.5
[C-]#CN1CCC([N+](=O)[O-])CC1  C     373.7

C#CN1CCC(c2ccccc2)CC1

ion formed                atom  deprotonation enthalpy (kcal/mol)
[C-]#CN1CCC(c2ccccc2)CC1  C     379.0

C#CN1CCCCC1

ion formed      atom  deprotonation enthalpy (kcal/mol)
[C-]#CN1CCCCC1  C     382.2

C1CC(C2CC2)CCN1

ion formed          atom  deprotonation enthalpy (kcal/mol)
C1CC(C2CC2)CC[N-]1  N     389.8

C=CC1CCN(C(=O)O)CC1

ion formed              atom  deprotonation enthalpy (kcal/mol)
C=CC1CCN(C(=O)[O-])CC1  O     344.0

C=CC1CCN(C(C)=O)CC1

ion formed                atom  deprotonation enthalpy (kcal/mol)
C=CC1CCN(C([CH2-])=O)CC1  C     374.2